**Enthalpies of isomers (calculated, gas phase, 298.15 K)**

C8H16N2S (±0.009 eV)

isomer: ΔH relative to the lowest isomer listed (eV)
C1CN[C@H]2CCCN[C@@H]2SC1: 0.000
C1CN[C@H]2CCCN[C@H]2SC1: 0.109

C12H28N5OP (±0.013 eV)

CN(C)[C@]12CNC[C@@H](P(C)C)[C@@]1(OCN)CNCN2: 0.000
CN(C)[C@]12CNC[C@@H](P(C)C)[C@]1(OCN)CNCN2: 0.169
CN(C)[C@]12CNC[C@H](P(C)C)[C@@]1(OCN)CNCN2: 0.209
CN(C)[C@]12CNC[C@H](P(C)C)[C@]1(OCN)CNCN2: 0.385

C8H15NO (±0.009 eV)

CC(=O)[C@H]1N[C@@H]1C(C)(C)C: 0.000
CC(=O)[C@H]1N[C@H]1C(C)(C)C: 0.255

C9H10N2O5S (±0.012 eV)

C[S@](=O)[C@@H](Nc1ccc([N+](=O)[O-])cc1)C(=O)O: 0.000
C[S@](=O)[C@H](Nc1ccc([N+](=O)[O-])cc1)C(=O)O: 0.152

C14H29F2N3OS (±0.013 eV)

COC(C)(C)[C@]1(C(C)C)C[C@H](N(N)C(F)F)NC[C@@H]1SC: 0.000
COC(C)(C)[C@]1(C(C)C)C[C@@H](N(N)C(F)F)NC[C@@H]1SC: 0.063
COC(C)(C)[C@]1(C(C)C)C[C@H](N(N)C(F)F)NC[C@H]1SC: 0.178
COC(C)(C)[C@]1(C(C)C)C[C@@H](N(N)C(F)F)NC[C@H]1SC: 0.223

C4H7F (±0.007 eV)

CC/C=C\F: 0.000
CC/C=C/F: 0.015